# Conformers, computed (isolated molecules, atoms numbered as in the SMILES, hydrogens last, ±0.004 eV)

## O=C(O)CCC[C@@H](Cl)Cc1ccccc1

conformer	shape	relative energy (eV)
1	O1-C2-O3-H16 1°; O1-C2-C4-C5 22°; C2-C4-C5-C6 73°; C4-C5-C6-C7 178°; C5-C6-C7-Cl8 -61°	0.000
2	O1-C2-O3-H16 1°; O1-C2-C4-C5 11°; C2-C4-C5-C6 -177°; C4-C5-C6-C7 -178°; C5-C6-C7-Cl8 66°	0.039
3	O1-C2-O3-H16 0°; O1-C2-C4-C5 -12°; C2-C4-C5-C6 -71°; C4-C5-C6-C7 -179°; C5-C6-C7-Cl8 166°	0.075
4	O1-C2-O3-H16 0°; O1-C2-C4-C5 101°; C2-C4-C5-C6 -63°; C4-C5-C6-C7 177°; C5-C6-C7-Cl8 63°	0.081
5	O1-C2-O3-H16 1°; O1-C2-C4-C5 20°; C2-C4-C5-C6 86°; C4-C5-C6-C7 -69°; C5-C6-C7-Cl8 168°	0.094

## O=C(O)CCC[C@@H](O)Cl

conformer	shape	relative energy (eV)
1	O1-C2-O3-H10 0°; O1-C2-C4-C5 82°; C2-C4-C5-C6 -51°; C4-C5-C6-C7 -65°; C5-C6-C7-O8 62°; hydrogen bond O8-H···O1 1.96 Å	0.000
2	O1-C2-O3-H10 1°; O1-C2-C4-C5 11°; C2-C4-C5-C6 70°; C4-C5-C6-C7 -175°; C5-C6-C7-O8 177°	0.042
3	O1-C2-O3-H10 1°; O1-C2-C4-C5 10°; C2-C4-C5-C6 70°; C4-C5-C6-C7 -170°; C5-C6-C7-O8 61°	0.053
4	O1-C2-O3-H10 0°; O1-C2-C4-C5 3°; C2-C4-C5-C6 -178°; C4-C5-C6-C7 -180°; C5-C6-C7-O8 65°	0.068
5	O1-C2-O3-H10 1°; O1-C2-C4-C5 9°; C2-C4-C5-C6 68°; C4-C5-C6-C7 173°; C5-C6-C7-O8 -58°	0.069

## O=C(O)CCC[C@@H]([SiH3])Cl

conformer	shape	relative energy (eV)
1	O1-C2-O3-H10 1°; O1-C2-C4-C5 9°; C2-C4-C5-C6 70°; C4-C5-C6-C7 -178°; C5-C6-C7-Si8 178°	0.000
2	O1-C2-O3-H10 -1°; O1-C2-C4-C5 -9°; C2-C4-C5-C6 -71°; C4-C5-C6-C7 178°; C5-C6-C7-Si8 -59°	0.025
3	O1-C2-O3-H10 0°; O1-C2-C4-C5 -6°; C2-C4-C5-C6 177°; C4-C5-C6-C7 179°; C5-C6-C7-Si8 175°	0.037
4	O1-C2-O3-H10 0°; O1-C2-C4-C5 0°; C2-C4-C5-C6 -178°; C4-C5-C6-C7 178°; C5-C6-C7-Si8 69°	0.057
5	O1-C2-O3-H10 0°; O1-C2-C4-C5 114°; C2-C4-C5-C6 -61°; C4-C5-C6-C7 -179°; C5-C6-C7-Si8 176°	0.057